Computed bond lengths and angles (gas phase, atoms numbered as in the SMILES, hydrogens last):

O[C@@H](c1ccccc1)C1CCCCCCC1:

bond: length (Å)
O1-C2: 1.428
C2-C3: 1.508
C3:C4: 1.392
C4:C5: 1.392
C5:C6: 1.389
C6:C7: 1.393
C7:C8: 1.389
C2-C9: 1.532
C9-C10: 1.540
C10-C11: 1.530
C11-C12: 1.524
C12-C13: 1.525
C13-C14: 1.534
C14-C15: 1.536
C15-C16: 1.532
C8:C3: 1.396
C16-C9: 1.531

angle: value (degrees)
O1-C2-C3: 110.5
O1-C2-C9: 106.2
C3-C2-C9: 113.5
C2-C3-C4: 120.9
C2-C3-C8: 120.1
C4-C3-C8: 119.0
C3-C4-C5: 120.7
C4-C5-C6: 120.0
C5-C6-C7: 119.7
C6-C7-C8: 120.2
C7-C8-C3: 120.4
C2-C9-C10: 109.7
C2-C9-C16: 110.3
C10-C9-C16: 113.0

OCC[C@@H]1CCC[C@@H]2NCNC[C@@H]12:

bond: length (Å)
O1-C2: 1.424
C2-C3: 1.514
C3-C4: 1.530
C4-C5: 1.527
C5-C6: 1.524
C6-C7: 1.521
C7-C8: 1.520
C8-N9: 1.468
N9-C10: 1.466
C10-N11: 1.449
N11-C12: 1.467
C12-C13: 1.545
C13-C4: 1.533
C13-C8: 1.526

angle: value (degrees)
O1-C2-C3: 108.1
C2-C3-C4: 114.6
C3-C4-C5: 112.1
C3-C4-C13: 110.2
C5-C4-C13: 111.3
C4-C5-C6: 111.5
C5-C6-C7: 110.4
C6-C7-C8: 111.4
C7-C8-N9: 109.4
C7-C8-C13: 112.0
N9-C8-C13: 109.1
C8-N9-C10: 113.5
N9-C10-N11: 114.8
C10-N11-C12: 109.7